Computed reaction enthalpies from bond strengths (gas phase, 298.15 K, bond dissociation enthalpies in kJ/mol, ±3 kJ/mol):

Cc1ccc(CC(=O)Oc2ccccc2)cc1 + O (water) → Cc1ccc(CC(=O)OO)cc1 + c1ccccc1 (benzene); broken O-C in Cc1ccc(CC(=O)Oc2ccccc2)cc1 420, O-H in O (water) 496; formed O-O in Cc1ccc(CC(=O)OO)cc1 191, C-H in c1ccccc1 (benzene) 471; ΔH 916 - 662 = 254 kJ/mol